Geometry, computed (gas phase, Å, at the energy minimum)

**O=C[C@H](C[C@@H]1CO1)c1ccc([N+](=O)[O-])cc1, C11H11NO4**

27
O=C[C@H](C[C@@H]1CO1)c1ccc([N+](=O)[O-])cc1 C11H11NO4
C 0.740 0.677 -0.637
C 1.765 0.134 -1.611
H 1.386 -0.056 -2.631
O -4.556 -2.867 -0.041
C -2.697 -0.950 -0.468
H 0.298 1.563 -1.101
O -3.061 -4.351 0.466
O 1.531 3.498 0.238
C 1.364 1.079 0.700
C 2.178 3.391 1.511
O 2.911 -0.109 -1.325
C -2.341 -2.231 -0.081
H 3.035 4.038 1.640
H 3.150 2.159 -0.017
H 1.008 -1.935 0.066
N -3.400 -3.226 0.131
H 0.562 1.302 1.405
C -1.021 -2.608 0.115
C -0.028 -1.658 -0.081
H -0.792 -3.619 0.412
C -0.351 -0.355 -0.466
H -1.945 0.992 -0.962
H -3.738 -0.704 -0.610
C -1.689 -0.015 -0.662
H 1.949 0.249 1.099
C 2.238 2.290 0.553
H 1.505 3.313 2.356

Rotational constants (GHz): 1.295, 0.224, 0.208

**O=C[C@H](C[C@H]1CO1)c1ccccc1, C11H12O2**

25
O=C[C@H](C[C@H]1CO1)c1ccccc1 C11H12O2
H -1.170 3.278 1.591
H -0.181 2.409 3.687
H 0.517 0.039 3.826
C 1.913 0.100 -3.010
H -2.521 -1.914 0.279
C -1.519 -2.093 -0.148
O -1.080 -3.214 -0.240
C 1.251 0.056 -1.710
H 0.403 -1.868 -2.047
C -0.773 -0.847 -0.566
O 0.620 0.691 -2.831
C -0.864 2.244 1.658
C -1.028 1.402 0.563
H 0.232 -1.451 1.882
H -1.405 -0.340 -1.303
C 0.086 0.424 2.913
H 2.714 0.806 -3.184
C -0.634 0.067 0.631
C -0.077 -0.415 1.817
H 1.206 -1.697 -0.495
C -0.307 1.756 2.835
C 0.568 -1.183 -1.216
H -1.453 1.784 -0.356
H 1.581 0.758 -0.952
H 1.921 -0.792 -3.624

Rotational constants (GHz): 1.038, 0.609, 0.445

**O=C[C@H](C[C@H]1CO1)c1ccncc1, C10H11NO2**

24
O=C[C@H](C[C@H]1CO1)c1ccncc1 C10H11NO2
H -0.264 0.537 1.875
C -0.231 -0.563 0.033
C -1.027 -0.664 -1.255
C -2.241 -0.202 1.500
H 0.580 1.688 -1.347
C 3.554 -0.353 -0.178
O -2.754 -1.305 0.737
H -4.434 -0.107 1.239
C -3.479 -0.069 0.733
C 1.403 1.085 -0.989
H -2.332 -0.356 2.568
C -0.922 0.379 1.022
H 2.163 -1.758 0.658
H -1.077 1.344 0.542
C 2.281 -0.829 0.117
H -0.172 -1.564 0.462
N 3.786 0.782 -0.840
H 2.915 2.392 -1.772
C 1.171 -0.098 -0.290
H -1.005 -1.642 -1.762
H 4.428 -0.911 0.132
H -3.445 0.465 -0.209
C 2.714 1.476 -1.232
O -1.613 0.273 -1.744

Rotational constants (GHz): 2.104, 0.443, 0.413

**O=C[C@H](C[C@@H]1CO1)c1ccncc1, C10H11NO2**

24
O=C[C@H](C[C@@H]1CO1)c1ccncc1 C10H11NO2
N 0.787 -3.092 2.256
H -1.243 -3.404 2.187
H 0.339 0.881 -3.783
O -2.095 1.752 0.746
C 0.006 0.670 0.276
C 0.003 1.797 -3.312
H 0.179 -0.253 -1.652
H -1.489 0.046 -1.147
H 2.772 -2.567 2.218
C -0.451 -2.712 1.929
O 0.832 2.257 -2.239
C -0.751 -1.512 1.299
H 0.935 1.249 0.257
C 1.577 -1.026 1.316
H 2.422 -0.389 1.090
C 0.286 -0.638 0.978
H -1.779 -1.264 1.069
H -0.635 1.714 2.127
C 1.774 -2.250 1.946
C -0.481 0.462 -1.158
C -0.474 1.747 -1.933
H -0.353 2.573 -3.976
C -0.986 1.450 1.113
H -1.173 2.509 -1.608

Rotational constants (GHz): 1.544, 0.447, 0.393

**O=C[C@H](CCC(=O)O)c1cccs1, C9H10O3S**

23
O=C[C@H](CCC(=O)O)c1cccs1 C9H10O3S
H 0.259 0.449 -3.971
O -1.237 2.037 1.649
H 0.103 -0.201 2.640
S 0.942 -1.850 -1.292
C 0.559 0.626 -1.782
O -3.188 1.275 0.863
C 0.644 -1.391 -2.915
H 0.146 -1.631 1.636
H 0.626 -2.137 -3.692
C 0.459 -0.044 -3.033
H -1.658 -0.661 0.168
H 0.442 1.691 -1.649
H -3.384 2.216 0.951
C -1.487 -0.324 1.192
C 0.975 0.120 0.714
H -2.174 -0.898 1.816
C -0.049 -0.558 1.622
H 0.867 1.206 0.791
C 0.817 -0.221 -0.739
O 2.678 -0.907 2.077
C -1.913 1.114 1.272
H 3.179 0.282 0.534
C 2.394 -0.194 1.148

Rotational constants (GHz): 0.876, 0.549, 0.403

**O=C[C@H](CCCl)B(O)O, C4H8BClO3**

17
O=C[C@H](CCCl)B(O)O C4H8BClO3
H 0.133 -0.155 -1.365
H 2.085 1.343 -0.916
H 2.562 0.109 0.257
H 0.008 1.793 0.363
O -2.332 0.971 -0.012
O -0.053 -2.648 -0.435
C 0.536 0.853 0.509
C 1.990 1.024 0.119
C -0.131 -0.256 -0.302
C 0.327 -1.627 0.098
Cl 2.782 2.271 1.120
H 1.027 -1.684 0.952
H 0.472 0.623 1.575
O -2.472 -1.276 -0.687
H -1.917 -2.047 -0.860
H -3.287 0.910 -0.089
B -1.730 -0.204 -0.327

Rotational constants (GHz): 2.321, 0.621, 0.502